Vibrations (computed, isolated molecules, harmonic)

CC(=O)[C@](C)(Oc1noc(F)n1)[C@H](C#N)C(F)(F)F, C9H7F4N3O3:

Vibrational wavenumbers, cm⁻¹: 35, 42, 67, 76, 82, 98, 109, 130, 152, 178, 196, 210, 229, 262, 287, 304, 326, 341, 345, 397, 412, 458, 470, 505, 542, 548, 582, 602, 662, 709, 713, 730, 769, 774, 807, 838, 936, 947, 976, 994, 1025, 1036, 1052, 1105, 1118, 1143, 1180, 1208, 1244, 1267, 1290, 1336, 1369, 1374, 1396, 1424, 1468, 1481, 1482, 1501, 1510, 1612, 1693, 1790, 2306, 3054, 3069, 3096, 3133, 3153, 3169, 3171
Zero-point energy: 443 kJ/mol
Entropy at 298.15 K (vibrations below 60 cm^-1 counted as 60): 566.8 J/(mol K)
Rotational constants (GHz): 0.585, 0.310, 0.246

CC(=O)[C@](C)(n1cncn1)[C@@]1(CO)OCC[C@H]1O, C11H17N3O4:

Vibrational wavenumbers, cm⁻¹: 53, 59, 88, 109, 123, 133, 152, 168, 190, 215, 234, 246, 279, 297, 314, 327, 335, 362, 373, 378, 394, 458, 483, 511, 586, 616, 634, 669, 681, 696, 724, 762, 813, 844, 864, 874, 910, 921, 933, 970, 990, 1000, 1016, 1029, 1039, 1042, 1066, 1090, 1099, 1121, 1146, 1154, 1174, 1191, 1203, 1224, 1236, 1246, 1257, 1277, 1285, 1296, 1326, 1344, 1371, 1386, 1387, 1391, 1394, 1416, 1439, 1445, 1463, 1479, 1486, 1492, 1508, 1513, 1520, 1539, 1549, 1772, 3011, 3058, 3058, 3066, 3067, 3082, 3108, 3116, 3145, 3145, 3147, 3168, 3177, 3271, 3292, 3658, 3783
Zero-point energy: 763 kJ/mol
Entropy at 298.15 K (vibrations below 60 cm^-1 counted as 60): 537.5 J/(mol K)
Rotational constants (GHz): 0.638, 0.411, 0.373